**Computed geometry (isolated molecules, Å, at the energy minimum)**

**CS(=O)(=O)/C=C/Br, C3H5BrO2S**

Rotational constants (GHz): 4.443, 0.533, 0.532

12
C3H5BrO2S
H -1.2127 2.1933 0.9498
C 0.7745 -0.5858 -0.4608
H -0.1767 2.1663 -0.5007
C 0.3703 -1.8327 -0.6686
C -0.8323 1.5792 0.1363
O 1.1998 0.9079 1.5955
S 0.1049 0.2970 0.9051
H 1.5344 -0.0812 -1.0397
Br 1.0673 -2.9041 -2.0342
O -0.8046 -0.5686 1.5948
H -1.6488 1.1373 -0.4267
H -0.3761 -2.3086 -0.0507

**CS(=O)(=O)/C=C\Br, C3H5BrO2S**

Rotational constants (GHz): 3.529, 0.815, 0.775

12
C3H5BrO2S
H -0.9779 -1.5891 -0.9040
C -0.4830 0.6863 0.9003
C -0.0539 -1.0948 -1.1894
O 1.0546 1.2530 -1.1381
H 0.1182 0.4737 2.9040
O -1.4082 1.1028 -1.4430
H 0.0989 -1.1628 -2.2646
H -1.4790 1.0199 1.1585
C 0.3863 0.3899 1.8620
H 0.8022 -1.4974 -0.6558
Br 2.1395 -0.2105 1.6132
S -0.1977 0.6290 -0.8430

**C=C(C)CC#CCN, C7H11N**

Rotational constants (GHz): 5.303, 0.821, 0.723

19
C7H11N
H -1.7670 0.6914 -1.2361
N 1.7659 1.2697 2.9396
H -0.1038 -2.9102 -0.1817
C -0.6896 -1.1413 -1.1516
C 0.4974 1.5890 0.8398
C -0.7228 0.3687 -1.1937
H 0.4905 2.8536 2.5148
H 1.0347 0.6760 3.3095
C -0.1040 -1.8292 -0.1725
C 1.1871 2.2092 1.9799
C -1.3740 -1.8023 -2.3097
H -0.9114 -1.5051 -3.2527
H -1.3278 -2.8857 -2.2299
H 2.4104 0.6549 2.4596
C -0.0565 1.0384 -0.0810
H 0.3831 -1.3262 0.6503
H 1.9845 2.8531 1.6113
H -0.2738 0.6998 -2.1345
H -2.4227 -1.5039 -2.3613

**C#C[C@@H](O)[C@H](O)CC#N, C6H7NO2**

Rotational constants (GHz): 2.711, 1.029, 0.939

16
C6H7NO2
C 1.3861 0.2231 1.1717
C 0.6436 -0.0068 -0.1380
H -1.1039 1.1397 0.3960
C -0.8742 0.1367 0.0358
H 0.5872 -1.4750 -1.4031
H -2.4224 -0.4823 -3.3077
N 1.0987 2.7057 1.9438
C -1.5179 -0.0786 -1.2683
H 0.9959 -0.4492 1.9337
O -1.3526 -0.7574 1.0165
H 2.4410 0.0024 1.0228
O 0.9582 -1.3305 -0.5271
H -1.0819 -1.6406 0.7447
C 1.2393 1.6039 1.6241
H 0.9823 0.7149 -0.8860
C -1.9793 -0.3059 -2.3587